Calculated bonds broken and formed (gas phase, 298.15 K, bond dissociation enthalpies in kcal/mol, ±0.5 kcal/mol)

CCC(O)C(O)C=O + hydrogen peroxide (OO) → O=CC(O)C(O)CCO + water (O)
Broken: C-H in CCC(O)C(O)C=O 101.6, O-O in hydrogen peroxide (OO) 50.1
Formed: C-O in O=CC(O)C(O)CCO 95.8, H-O in water (O) 118.6
ΔH = 151.7 - 214.4 = -62.7 kcal/mol

CS(=O)(=O)C=CCBr + ammonia (N) → NCBr + C=CS(C)(=O)=O
Broken: C-C in CS(=O)(=O)C=CCBr 100.5, N-H in ammonia (N) 107.2
Formed: C-N in NCBr 90.1, C-H in C=CS(C)(=O)=O 111.0
ΔH = 207.7 - 201.1 = 6.6 kcal/mol